Calculated geometry (isolated molecules, Å, at the energy minimum):

24
C7H13NO3
H -1.068 2.703 -0.553
O -0.869 -1.361 -1.452
N 1.402 -1.263 -1.192
H -2.000 0.085 -0.288
C 1.707 -1.480 0.021
H 0.298 -0.244 1.076
H 0.886 1.275 -1.389
H 0.095 -1.981 1.315
H 0.435 0.074 3.461
H -2.692 2.293 -1.104
C 0.845 -1.185 1.213
H 0.772 0.621 -3.003
H 1.654 -0.877 4.341
C -1.118 1.357 -2.232
O 1.685 -1.140 2.339
H 2.672 -1.931 0.238
H -1.810 0.638 -2.673
C 0.155 -0.713 -1.512
H -1.031 2.190 -2.931
C 0.239 0.695 -2.053
O -1.718 0.917 0.104
C -1.691 1.891 -0.929
H 0.205 -1.673 3.686
C 0.948 -0.889 3.516
SMILES: COC/C=N\C(=O)CCCO

46
C15H22F3NO3S2
C 0.591 -3.362 0.182
C -0.820 3.650 2.730
F -3.500 6.179 3.050
H 0.153 -1.512 -3.484
C 0.359 1.368 0.210
H 1.459 -0.756 0.453
C -0.131 -1.027 -2.549
H 0.022 0.048 -2.674
H -0.301 3.426 0.122
H -0.111 -2.013 1.774
C 1.421 1.629 -0.751
H -1.507 1.654 2.291
O 3.314 -3.472 -1.300
H -0.669 3.457 3.793
C -2.307 5.612 3.265
S 0.899 1.521 1.984
H -2.987 3.670 2.849
C 0.728 -3.069 -1.317
H 1.829 -1.236 -1.756
F -1.375 6.500 2.897
H 0.949 -5.819 -2.391
N -1.518 -1.382 -2.247
C -2.174 4.316 2.516
H 1.582 -3.413 0.638
O -0.312 0.164 -0.044
H -1.624 2.250 -0.106
H -2.337 4.543 1.461
C 0.820 -1.534 -1.471
C 2.302 1.822 -1.552
H -1.207 -2.183 0.388
H 3.081 1.993 -2.254
H 0.070 -4.296 0.379
C 0.517 -0.998 -0.047
H 1.837 -5.797 -0.828
C 1.872 -5.550 -1.885
O 2.118 -3.507 -3.473
H -2.091 -1.277 -3.072
H 2.721 -6.037 -2.359
S 2.150 -3.815 -2.070
H -0.141 -3.431 -1.867
H -1.881 -0.743 -1.551
C -0.161 -2.138 0.694
C -0.697 2.459 0.426
C -0.742 2.354 1.957
H -0.019 4.313 2.401
F -2.185 5.438 4.588
SMILES: C#C[C@]1(O[C@H]2CC[C@H](S(C)(=O)=O)[C@H]2CN)C[C@H](CCC(F)(F)F)S1

46
C15H22F3NO3S2
C 3.418 -0.747 0.663
H -2.954 -0.788 -1.227
C -1.476 -0.757 0.363
C 0.923 4.797 2.416
C -0.133 -0.974 -0.361
C 1.352 0.837 0.077
H -3.702 -4.680 -0.783
C 1.719 2.920 0.961
C -3.083 -4.595 0.107
H 1.004 2.604 -1.057
H -0.034 -4.192 -3.111
N 0.403 -3.310 -3.351
O 0.461 0.251 -0.807
C 1.788 2.226 -0.403
H -3.521 -3.929 0.842
C 2.474 -0.040 0.412
H -1.435 -1.187 1.361
H -3.355 -1.875 0.087
H 0.189 4.316 0.451
O -0.754 -3.705 0.851
C 0.351 6.184 2.479
H -2.917 -5.579 0.540
H -0.713 -1.092 -2.396
C 1.138 4.315 0.989
H 1.819 4.992 0.468
H 0.575 -1.501 0.280
H 1.543 -1.891 -2.333
C -0.438 -1.802 -1.609
C 0.747 -2.605 -2.119
H 1.112 -3.268 -1.327
S 0.633 1.597 1.639
H 2.749 2.253 -0.914
C -1.751 -2.537 -1.286
O -0.929 -5.022 -1.246
H 1.861 4.811 2.971
H 0.229 4.140 2.942
S -1.469 -4.033 -0.351
C -2.528 -1.476 -0.495
H 2.678 2.888 1.479
H -2.260 -2.870 -2.191
F 0.164 6.579 3.744
H -1.687 0.306 0.457
F 1.159 7.085 1.901
H 4.242 -1.376 0.893
H 1.241 -3.534 -3.868
F -0.834 6.267 1.860
SMILES: C#C[C@]1(O[C@H]2CC[C@H](S(C)(=O)=O)[C@@H]2CN)C[C@@H](CCC(F)(F)F)S1

20
C6H11NO2
C 1.271 -0.128 0.899
H -2.730 -0.804 -2.582
H 1.045 0.807 -1.534
H 1.690 -1.359 -0.873
C -2.083 -0.628 -1.728
H -0.318 1.638 -0.769
H -2.612 -0.089 -0.943
H 1.245 1.720 2.714
H 0.492 0.657 3.923
C 0.580 0.864 2.862
C 0.059 0.659 -1.080
O -0.637 0.390 -3.328
C 1.083 -1.291 0.022
H -0.403 1.093 2.448
C -0.873 0.146 -2.166
H 1.995 0.635 0.617
O 1.115 -0.299 2.254
N 0.075 -0.213 0.083
H -1.769 -1.575 -1.290
H 0.776 -2.223 0.470
SMILES: CO[C@H]1C[N@]1CC(C)=O